Isomers (computed, isolated molecules, 298.15 K, ±0.017 eV):

**C12H21N5**

| isomer | enthalpy above the lowest of these (eV) |
| --- | --- |
| C1CN[C@H]2CC[C@H]2[C@@H](CCCc2nnn[nH]2)C1 | 0.000 |
| C1CN[C@H]2CC[C@H]2[C@H](CCCc2nnn[nH]2)C1 | 0.072 |
| C1CN[C@H]2CC[C@@H]2[C@@H](CCCc2nnn[nH]2)C1 | 0.109 |
| C1CN[C@H]2CC[C@@H]2[C@H](CCCc2nnn[nH]2)C1 | 0.131 |

**C10H14N2**

| isomer | enthalpy above the lowest of these (eV) |
| --- | --- |
| C=C(C)c1ccnc(C(C)C)n1 | 0.000 |
| NCC/C=C/c1cccc(N)c1 | 0.151 |
| CCc1nccc(C2CCC2)n1 | 0.379 |
| C=Cc1cccc(NCCN)c1 | 0.425 |
| CN(C)c1cccc(/C=C\N)c1 | 0.549 |
| C=C(C)c1cccnc1N(C)C | 0.611 |
| Nc1cccc(NCC2CC2)c1 | 0.618 |
| C=CCNc1cccc(CN)c1 | 0.640 |
| NCNc1cccc(C2CC2)c1 | 0.701 |
| C=C(C)c1ncccc1N(C)C | 0.861 |
| C=CCc1ncccc1N(C)C | 0.954 |
| CN(C)c1cccnc1C1CC1 | 1.119 |